Calculated enthalpies of homolysis of NCc1cnc(Br)s1 (gas phase, 298.15 K, ±0.02 eV)

{"bond": "C-N", "radicals_formed": "amino radical ([NH2]) + [CH2]c1cnc(Br)s1", "enthalpy_of_homolysis_ev": 3.114}
{"bond": "C-C", "radicals_formed": "[CH2]N + Brc1nc[c]s1", "enthalpy_of_homolysis_ev": 4.415}
{"bond": "C-Br", "radicals_formed": "NCc1cn[c]s1 + bromine atom ([Br])", "enthalpy_of_homolysis_ev": 3.395}
{"bond": "N-H", "radicals_formed": "[NH]Cc1cnc(Br)s1 + hydrogen atom ([H])", "enthalpy_of_homolysis_ev": 4.393}
{"bond": "C-H", "radicals_formed": "N[CH]c1cnc(Br)s1 + hydrogen atom ([H])", "enthalpy_of_homolysis_ev": 3.431}
{"bond": "C-H", "radicals_formed": "NCc1[c]nc(Br)s1 + hydrogen atom ([H])", "enthalpy_of_homolysis_ev": 4.966}